## Calculated electron affinities of radicals (gas phase, 298.15 K, machine-learned potential, ±0.02 eV)

radical: anion, electron affinity (eV)
- C[C](CCBr)C(N)=O: C[C-](CCBr)C(N)=O, 1.741
- C[C](CCBr)C(=O)O: C[C-](CCBr)C(=O)O, 1.968
- C[C](C=O)CC[N+](=O)[O-]: C[C-](C=O)CC[N+](=O)[O-], 2.126
- C[C](CCBr)S(C)(=O)=O: C[C-](CCBr)S(C)(=O)=O, 2.175
- [CH2]S(=O)(=O)C(C)CCBr: [CH2-]S(=O)(=O)C(C)CCBr, 2.491
- CC(CCBr)C([NH])=O: CC(CCBr)C([NH-])=O, 3.200
- CC(CCBr)C([O])=O: CC(CCBr)C(=O)[O-], 3.698